Computed vibrations of CC(C)/C=C/C=C\C=C/C1CCC1, C13H20 (gas phase, harmonic)

Vibrational wavenumbers, cm⁻¹: 18, 33, 38, 57, 108, 111, 164, 178, 200, 216, 229, 268, 320, 344, 369, 416, 447, 464, 537, 551, 633, 712, 752, 790, 792, 814, 865, 868, 912, 932, 938, 947, 964, 966, 975, 975, 996, 1010, 1012, 1037, 1106, 1115, 1134, 1164, 1199, 1204, 1209, 1236, 1254, 1257, 1260, 1270, 1276, 1282, 1298, 1331, 1345, 1346, 1369, 1400, 1412, 1418, 1482, 1482, 1492, 1494, 1496, 1508, 1516, 1517, 1620, 1681, 1694, 3028, 3029, 3034, 3055, 3058, 3067, 3084, 3100, 3105, 3115, 3116, 3116, 3119, 3120, 3129, 3134, 3149, 3160, 3177, 3186
Zero-point energy: 185.7 kcal/mol
Entropy at 298.15 K (vibrations below 60 cm^-1 counted as 60): 509.6 J/(mol K)
Rotational constants (GHz): 3.115, 0.190, 0.188